**Proton affinities of CN1C=CCC1 (calculated, isolated molecules, 298.15 K, from a machine-learned potential, ±0.018 eV)**

ion formed,atom,proton affinity (eV)
C[NH+]1C=CCC1,N,9.690